# Conformers, computed (gas phase, atoms numbered as in the SMILES, hydrogens last, machine-learned potential, ±0.1 kcal/mol)

## CC(=O)[C@@H]1CCS[C@@H](C(N)=O)C1

conformer: shape | relative energy (kcal/mol)
1: C1-C2-C4-C5 -156°; S7-C8-C9-N10 -27°; C8-C9-N10-H22 7°; C2 on C4 equatorial; C9 on C8 axial | 0.00
2: C1-C2-C4-C5 101°; S7-C8-C9-N10 -26°; C8-C9-N10-H22 -177°; C2 on C4 equatorial; C9 on C8 axial | 2.05
3: C1-C2-C4-C5 178°; S7-C8-C9-N10 -44°; C8-C9-N10-H22 10°; C2 on C4 axial; C9 on C8 equatorial | 2.17
4: C1-C2-C4-C5 -155°; S7-C8-C9-N10 -43°; C8-C9-N10-H22 9°; C2 on C4 axial; C9 on C8 equatorial | 2.71
5: C1-C2-C4-C5 -87°; S7-C8-C9-N10 -53°; C8-C9-N10-H22 13°; C2 on C4 axial; C9 on C8 equatorial | 3.11

## COc1cc2c(cc1CN)CCN[C@@H]2C(C)C

1: C1-O2-C3-C4 -2°; C7-C8-C9-N10 -110°; C8-C9-N10-H25 56°; N13-C14-C15-C16 59° | 0.00
2: C1-O2-C3-C4 1°; C7-C8-C9-N10 111°; C8-C9-N10-H25 -55°; N13-C14-C15-C16 50° | 1.73
3: C1-O2-C3-C4 1°; C7-C8-C9-N10 112°; C8-C9-N10-H25 61°; N13-C14-C15-C16 -72° | 2.12
4: C1-O2-C3-C4 1°; C7-C8-C9-N10 111°; C8-C9-N10-H25 61°; N13-C14-C15-C16 177° | 2.53
5: C1-O2-C3-C4 0°; C7-C8-C9-N10 2°; C8-C9-N10-H25 -60°; N13-C14-C15-C16 63° | 2.59

## O=C(N[C@@H]1CCC[C@@H]2NSC[C@H]21)c1ccc2cnccc2c1

1: O1-C2-N3-C4 1°; C2-N3-C4-C5 -142°; O1-C2-C13-C14 26°; N3 on C4 equatorial; N9 on C8 equatorial; C11 on C12 equatorial | 0.00
2: O1-C2-N3-C4 4°; C2-N3-C4-C5 -145°; O1-C2-C13-C14 155°; N3 on C4 equatorial; N9 on C8 equatorial; C11 on C12 equatorial | 0.09
3: O1-C2-N3-C4 -1°; C2-N3-C4-C5 -144°; O1-C2-C13-C14 -173°; N3 on C4 equatorial; N9 on C8 equatorial; C11 on C12 equatorial | 0.39
4: O1-C2-N3-C4 -3°; C2-N3-C4-C5 -83°; O1-C2-C13-C14 157°; N3 on C4 equatorial; N9 on C8 equatorial; C11 on C12 equatorial | 0.54
5: O1-C2-N3-C4 2°; C2-N3-C4-C5 64°; O1-C2-C13-C14 153°; N3 on C4 equatorial; N9 on C8 equatorial; C11 on C12 equatorial | 1.07